## Computed heats of reaction (isolated molecules, 298.15 K, machine-learned potential, ±0.6 kcal/mol)

| reaction | ΔH (kcal/mol) | Gibbs energy of reaction (kcal/mol) |
| --- | --- | --- |
| Cc1cnc(CO)nc1 + O[N+](=O)[O-] → Cc1cnc(CO)nc1[N+](=O)[O-] + O | -25.7 | -24.0 |
| Cc1cnc(Cl)nc1 + O[N+](=O)[O-] → Cc1cnc(Cl)nc1[N+](=O)[O-] + O | -24.8 | -22.9 |
| Cc1cnc(F)nc1 + ClCl → Fc1ncc(CCl)cn1 + Cl | -25.7 | -24.8 |
| Cc1cnc(O)nc1 + ClCl → Oc1ncc(CCl)cn1 + Cl | -26.4 | -25.6 |
| Cc1cncnc1 + O[N+](=O)[O-] → Cc1cnc([N+](=O)[O-])nc1 + O | -24.7 | -23.5 |
| Cc1ncc(Br)cn1 + Cl → Cc1ncc(Cl)cn1 + Br | 1.3 | 1.3 |
| Cc1ncc(C=O)cn1 + OO → Cc1ncc(C(=O)O)cn1 + O | -87.8 | -86.4 |
| Cc1ncc(CO)cn1 + C → CO + Cc1cnc(C)nc1 | 3.9 | 1.5 |
| Cc1ncc(F)cn1 + ClCl → Fc1cnc(CCl)nc1 + Cl | -25.1 | -24.2 |
| Cc1ncc(O)cn1 + ClCl → Oc1cnc(CCl)nc1 + Cl | -25.6 | -24.7 |
| Clc1cncnc1 + ClCl → Clc1cncnc1Cl + Cl | -28.9 | -28.8 |
| Fc1cnc(Br)nc1 + ClCl → Fc1cnc(Br)nc1Cl + Cl | -28.1 | -28.0 |